**Dissociation curves of COCN and FC(F)F (fluoroform), O···C (calculated, isolated molecules, molecules kept rigid in the shapes that they have in contact, zero with the same shapes far apart, ±0.1 kcal/mol)**

distance (Å): energy (kcal/mol)
- 2.61: -3.7
- 2.81: -6.3
- 3.01: -6.9
- 3.21: -6.6
- 3.41: -5.9
- 3.71: -4.7
- 4.01: -3.7
- 4.51: -2.4
- 5.01: -1.6
- 6.01: -0.8
- 7.01: -0.4
- 9.01: -0.2